Isomers (computed, gas phase, 298.15 K)

C8H11NO2 (±0.5 kcal/mol):

{"isomer": "N#C[C@H]1CCC[C@H](C(=O)O)C1", "enthalpy_above_the_lowest_of_these_kcal_per_mol": 0.0}
{"isomer": "CC(=O)O[C@H]1CCC[C@@H]1C#N", "enthalpy_above_the_lowest_of_these_kcal_per_mol": 11.9}
{"isomer": "C#C[C@H]1CCC[C@H](C(=O)O)N1", "enthalpy_above_the_lowest_of_these_kcal_per_mol": 44.6}
{"isomer": "CC(=O)CC#CCNC(C)=O", "enthalpy_above_the_lowest_of_these_kcal_per_mol": 47.3}
{"isomer": "C#CCCN(C=O)CC(C)=O", "enthalpy_above_the_lowest_of_these_kcal_per_mol": 56.6}
{"isomer": "C=CC/C=N/OC(=O)CC=C", "enthalpy_above_the_lowest_of_these_kcal_per_mol": 80.3}

C8H14N2 (±0.2 kcal/mol):

{"isomer": "CC(C)(C)[N@]1C[C@H]1CC#N", "enthalpy_above_the_lowest_of_these_kcal_per_mol": 0.0}
{"isomer": "CC(C)(C)[N@]1C[C@@H]1CC#N", "enthalpy_above_the_lowest_of_these_kcal_per_mol": 6.2}

C9H16O2S (±0.2 kcal/mol):

{"isomer": "C[C@H]1CCC[C@H](S)[C@@H](C(=O)O)C1", "enthalpy_above_the_lowest_of_these_kcal_per_mol": 0.0}
{"isomer": "C[C@H]1CCC[C@@H](S)[C@H](C(=O)O)C1", "enthalpy_above_the_lowest_of_these_kcal_per_mol": 0.3}
{"isomer": "C[C@H]1CCC[C@H](S)[C@H](C(=O)O)C1", "enthalpy_above_the_lowest_of_these_kcal_per_mol": 0.7}
{"isomer": "C[C@H]1CCC[C@@H](S)[C@@H](C(=O)O)C1", "enthalpy_above_the_lowest_of_these_kcal_per_mol": 0.9}

C13H11NO3S (±0.3 kcal/mol):

{"isomer": "O=C(O[C@H]1[C@H]2CCO[C@H]21)c1nsc2ccccc12", "enthalpy_above_the_lowest_of_these_kcal_per_mol": 0.0}
{"isomer": "O=C(O[C@H]1[C@@H]2CCO[C@@H]21)c1nsc2ccccc12", "enthalpy_above_the_lowest_of_these_kcal_per_mol": 0.4}